Heats of reaction, calculated (isolated molecules, 298.15 K, ±3 kJ/mol)

reaction	type	reaction enthalpy (kJ/mol)	ΔG (kJ/mol)
CC(=C=O)OC(F)(F)F + methane (C) -> ethane (CC) + O=C=COC(F)(F)F	exchange of groups with methane	26	23
COc1noc(S)n1 + chlorine (ClCl) -> Sc1nc(OCCl)no1 + hydrogen chloride (Cl)	chlorination of a saturated carbon	-114	-112
C=CC(N=C=O)B(O)O + hydrogen bromide (Br) -> O=C=NC(CCBr)B(O)O	addition of hydrogen bromide to the C=C bond	-79	-31
CC(=O)c1ccc(-c2ccccc2)nc1 + water (O) -> CC(O)(O)c1ccc(-c2ccccc2)nc1	hydration of the carbonyl group	-12	37